Conformers of O=C[C@H](/C=C/[C@@H]1CO1)C(F)(F)F, computed (gas phase, atoms numbered as in the SMILES, hydrogens last, ±0.004 eV)

conformer: shape | relative energy (eV)
1: O1-C2-C3-C4 -116°; C2-C3-C4-C5 115°; C4-C5-C6-C7 -151°; C2-C3-C9-F10 -56° | 0.000
2: O1-C2-C3-C4 -109°; C2-C3-C4-C5 116°; C4-C5-C6-C7 73°; C2-C3-C9-F10 -174° | 0.003
3: O1-C2-C3-C4 -16°; C2-C3-C4-C5 119°; C4-C5-C6-C7 66°; C2-C3-C9-F10 63° | 0.011
4: O1-C2-C3-C4 -99°; C2-C3-C4-C5 26°; C4-C5-C6-C7 70°; C2-C3-C9-F10 -57° | 0.023
5: O1-C2-C3-C4 -101°; C2-C3-C4-C5 -106°; C4-C5-C6-C7 70°; C2-C3-C9-F10 -61° | 0.050